## Isomers, calculated (gas phase, 298.15 K)

### C13H19N (±3 kJ/mol)

isomer: enthalpy above the lowest of these (kJ/mol)
CC[C@H]1CC[C@H](c2ccncc2)CC1: 0
c1ccc(CCC[C@@H]2CCNC2)cc1: 51
N[C@@H](CCC1CC1)Cc1ccccc1: 104
CCc1cccc(/C=C/CN(C)C)c1: 109
CN(C)Cc1cccc(C2CCC2)c1: 142
N#C[C@@H]1CC[C@H](C2CC2)[C@@H](C2CC2)C1: 177

### C11H13FS (±2 kJ/mol)

Fc1ccc([C@@H]2CC[C@H](S)C2)cc1: 0
CC(C)CC(=S)c1ccc(F)cc1: 32
CS[C@@H]1CC[C@H]1c1ccc(F)cc1: 77
C=C[C@@H](F)C[C@@H](C=C)c1cccs1: 140

### C11H13NOS (±1 kJ/mol)

CS[C@@H]1C(=O)N[C@H]1c1ccc(C)cc1: 0
CS[C@@H]1C(=O)N[C@@H]1c1ccc(C)cc1: 4

### C11H20N2O3 (±1.1 kJ/mol)

C=CCN(C)[C@@]1(CCO)CNC[C@H]1C(=O)O: 0
C=CCN(C)[C@@]1(CCO)CNC[C@@H]1C(=O)O: 7

### C9H13NO3 (±2 kJ/mol)

CC(=O)O[C@@H](CN)Cc1ccco1: 0
C#CCCN(C)C(=O)COC(C)=O: 104
CO/C(Cc1ccco1)=N/CCO: 107
C#C[C@@H](CCO)C(=O)NCC(C)=O: 108
C=C(CO/C=C\[C@@H]1CO1)NC(C)=O: 190

### C6H12F3N3O2 (±1 kJ/mol)

NN[C@@H]1CCC[C@]1(NO)OC(F)(F)F: 0
NN[C@@H]1CCC[C@@]1(NO)OC(F)(F)F: 1

### C12H13BrO (±1 kJ/mol)

C=C[C@@H](Br)O/C=C\Cc1ccccc1: 0
C=C[C@@H](Br)O/C=C/Cc1ccccc1: 2

### C6H10N2O4 (±0.9 kJ/mol)

CO[C@@H]1N[C@H]1C(=O)OC/C=N/O: 0
CO[C@@H]1N[C@H]1C(=O)OC/C=N\O: 0
CO[C@@H]1N[C@@H]1C(=O)OC/C=N/O: 9
CO[C@@H]1N[C@@H]1C(=O)OC/C=N\O: 13